**Geometry (computed, gas phase, Å, at the energy minimum)**

17
C7H8FN
C -2.134 0.270 1.258
H -0.300 0.994 2.131
H -2.728 0.407 2.160
H -0.514 -0.755 2.253
F 0.351 2.203 -0.005
H 2.237 -0.790 -2.774
C 0.640 0.948 -0.391
H -2.499 -0.614 0.737
C 1.155 -1.583 -1.097
H 1.743 1.596 -2.102
H -2.289 1.135 0.614
N 0.437 -1.373 0.010
C 1.654 -0.563 -1.894
C -0.655 0.108 1.605
H 1.341 -2.618 -1.349
C 0.175 -0.116 0.377
C 1.388 0.751 -1.531
SMILES: CCc1ncccc1F

23
C9H11NO2
H 3.899 1.354 -0.056
H 1.198 -2.467 -0.724
O 1.990 0.229 -1.358
C -1.421 0.987 0.998
H -0.728 1.063 1.836
C 2.054 0.318 -0.165
H 2.673 1.888 1.116
H -1.365 3.109 0.554
H -1.914 2.101 -0.788
H -3.064 -2.537 -1.229
H -2.436 1.002 1.389
C 3.115 1.028 0.617
H -0.204 2.156 -0.374
H -0.856 -3.604 -1.630
C 0.210 -2.055 -0.581
N -2.315 -0.937 -0.185
O 1.127 -0.216 0.684
C -1.227 -0.324 0.296
C -1.211 2.161 0.042
C -2.158 -2.080 -0.855
C -0.925 -2.677 -1.080
C 0.042 -0.869 0.107
H 3.516 0.370 1.385
SMILES: CCc1ncccc1OC(C)=O

18
C7H9NS
C -0.569 -2.140 1.292
S -1.931 0.508 -1.444
H -2.472 -1.723 0.387
H 2.111 0.782 -1.166
H 1.407 2.276 0.701
C 0.922 2.344 -0.271
H -0.929 -2.947 1.912
C 0.448 -0.112 -0.242
H 1.467 -2.269 1.976
H 0.593 1.093 -2.004
C -0.918 -0.424 -0.338
C -1.425 -1.457 0.442
H -0.126 2.598 -0.113
C 1.059 1.017 -1.019
C 0.766 -1.762 1.327
H 1.387 3.153 -0.832
H -3.058 -0.162 -1.187
N 1.266 -0.776 0.581
SMILES: CCc1ncccc1S

23
C8H11NO2S
C 0.133 -2.313 -1.543
H -1.351 -0.719 2.110
C -0.370 -0.618 1.648
H 0.695 -0.836 3.518
H 0.352 0.839 3.070
C -0.014 1.363 -1.617
H -0.060 -1.588 1.269
H -0.457 -2.565 -0.667
H -2.129 3.207 0.242
C -0.514 0.392 0.544
H 0.513 1.314 -2.559
C -0.840 2.425 -1.291
H -0.996 3.247 -1.974
H -0.500 -2.011 -2.373
N -1.318 1.423 0.838
O 1.876 -0.596 -2.379
H 1.633 -0.061 2.239
S 1.234 -0.986 -1.158
O 2.022 -1.372 -0.026
H 0.767 -3.149 -1.830
C -1.469 2.402 -0.054
C 0.151 0.338 -0.691
C 0.644 -0.137 2.685
SMILES: CCc1ncccc1S(C)(=O)=O